# Conformers, computed (gas phase, atoms numbered as in the SMILES, hydrogens last, from a machine-learned potential, ±0.4 kJ/mol)

## Cc1cc(OC(F)(F)F)[nH]c1N(C)C(N)=O

conformer,shape,energy above the lowest (kJ/mol)
1,C3-C4-O5-C6 12°; C4-O5-C6-F7 59°; N10-C11-N12-C13 90°; C11-N12-C14-N15 -2°; N12-C14-N15-H25 -166°,0.0
2,C3-C4-O5-C6 5°; C4-O5-C6-F7 60°; N10-C11-N12-C13 95°; C11-N12-C14-N15 10°; N12-C14-N15-H25 -25°,0.1
3,C3-C4-O5-C6 -8°; C4-O5-C6-F7 -180°; N10-C11-N12-C13 78°; C11-N12-C14-N15 -8°; N12-C14-N15-H25 14°,2.5
4,C3-C4-O5-C6 -79°; C4-O5-C6-F7 -176°; N10-C11-N12-C13 135°; C11-N12-C14-N15 -178°; N12-C14-N15-H25 32°; hydrogen bond N10-H···O16 2.09 Å,5.6
5,C3-C4-O5-C6 -3°; C4-O5-C6-F7 180°; N10-C11-N12-C13 132°; C11-N12-C14-N15 -179°; N12-C14-N15-H25 32°; hydrogen bond N10-H···O16 2.11 Å,9.7

## Cc1cc(OC(F)(F)F)cc2cccc(S(=O)(=O)c3cnc[nH]3)c12

conformer,shape,energy above the lowest (kJ/mol)
1,C3-C4-O5-C6 180°; C4-O5-C6-F7 60°; C14-C15-S16-O17 105°; C15-S16-C19-C20 97°,0.0
2,C3-C4-O5-C6 180°; C4-O5-C6-F7 61°; C14-C15-S16-O17 114°; C15-S16-C19-C20 90°,0.5
3,C3-C4-O5-C6 95°; C4-O5-C6-F7 63°; C14-C15-S16-O17 103°; C15-S16-C19-C20 98°,1.7
4,C3-C4-O5-C6 97°; C4-O5-C6-F7 64°; C14-C15-S16-O17 117°; C15-S16-C19-C20 88°,2.2

## Cc1cc(OC(F)(F)F)ccc1C(=O)NC(=O)O

conformer,shape,energy above the lowest (kJ/mol)
1,C3-C4-O5-C6 -2°; C4-O5-C6-F7 -179°; C11-C12-C13-O14 142°; C12-C13-N15-C16 177°; C13-N15-C16-O17 180°; hydrogen bond O18-H···O14 1.68 Å,0.0
2,C3-C4-O5-C6 88°; C4-O5-C6-F7 -61°; C11-C12-C13-O14 -141°; C12-C13-N15-C16 -177°; C13-N15-C16-O17 180°; hydrogen bond O18-H···O14 1.69 Å,0.5
3,C3-C4-O5-C6 177°; C4-O5-C6-F7 -178°; C11-C12-C13-O14 -35°; C12-C13-N15-C16 180°; C13-N15-C16-O17 -180°; hydrogen bond O18-H···O14 1.68 Å,4.1
4,C3-C4-O5-C6 87°; C4-O5-C6-F7 179°; C11-C12-C13-O14 36°; C12-C13-N15-C16 -180°; C13-N15-C16-O17 180°; hydrogen bond O18-H···O14 1.68 Å,5.1
5,C3-C4-O5-C6 178°; C4-O5-C6-F7 62°; C11-C12-C13-O14 134°; C12-C13-N15-C16 -33°; C13-N15-C16-O17 10°,21.0

## Cc1cc(O[C@H]2CC[C@@H](NN)CC2)c(O)c(Cl)c1C

conformer,shape,energy above the lowest (kJ/mol)
1,C3-C4-O5-C6 7°; C4-O5-C6-C7 75°; C8-C9-N10-N11 -69°; C9-N10-N11-H31 -85°; C4-C14-O15-H37 1°; O5 on C6 equatorial; N10 on C9 axial,0.0
2,C3-C4-O5-C6 113°; C4-O5-C6-C7 164°; C8-C9-N10-N11 -69°; C9-N10-N11-H31 -85°; C4-C14-O15-H37 -178°; O5 on C6 equatorial; N10 on C9 axial,6.6
3,C3-C4-O5-C6 -113°; C4-O5-C6-C7 69°; C8-C9-N10-N11 -169°; C9-N10-N11-H31 -156°; C4-C14-O15-H37 178°; O5 on C6 equatorial; N10 on C9 axial,6.6
4,C3-C4-O5-C6 113°; C4-O5-C6-C7 166°; C8-C9-N10-N11 -176°; C9-N10-N11-H31 84°; C4-C14-O15-H37 -178°; O5 on C6 equatorial; N10 on C9 axial,9.4

## Cc1cc(O[C@H]2CC[C@H](NN)CC2)c(O)c(Cl)c1C

conformer,shape,energy above the lowest (kJ/mol)
1,C3-C4-O5-C6 9°; C4-O5-C6-C7 74°; C8-C9-N10-N11 169°; C9-N10-N11-H31 -88°; C4-C14-O15-H37 0°; O5 on C6 equatorial; N10 on C9 equatorial,0.0
2,C3-C4-O5-C6 9°; C4-O5-C6-C7 74°; C8-C9-N10-N11 61°; C9-N10-N11-H31 86°; C4-C14-O15-H37 0°; O5 on C6 equatorial; N10 on C9 equatorial,3.3
3,C3-C4-O5-C6 -113°; C4-O5-C6-C7 73°; C8-C9-N10-N11 168°; C9-N10-N11-H31 154°; C4-C14-O15-H37 178°; O5 on C6 equatorial; N10 on C9 equatorial,5.5
4,C3-C4-O5-C6 93°; C4-O5-C6-C7 164°; C8-C9-N10-N11 168°; C9-N10-N11-H31 154°; C4-C14-O15-H37 -9°; O5 on C6 equatorial; N10 on C9 equatorial,6.6

## Cc1cc(O[C@@H]2CCCCN2)cc(C#N)c1N(C)c1nnno1

conformer,shape,energy above the lowest (kJ/mol)
1,C3-C4-O5-C6 4°; C4-O5-C6-C7 -164°; C13-C16-N17-C18 65°; C16-N17-C19-N20 -3°; O5 on C6 equatorial,0.0
2,C3-C4-O5-C6 31°; C4-O5-C6-C7 53°; C13-C16-N17-C18 78°; C16-N17-C19-N20 -167°; O5 on C6 equatorial,2.4
3,C3-C4-O5-C6 32°; C4-O5-C6-C7 52°; C13-C16-N17-C18 65°; C16-N17-C19-N20 -2°; O5 on C6 equatorial,3.5
4,C3-C4-O5-C6 -150°; C4-O5-C6-C7 52°; C13-C16-N17-C18 105°; C16-N17-C19-N20 -179°; O5 on C6 equatorial,4.5